# Electron affinities of radicals (calculated, gas phase, 298.15 K, from a machine-learned potential, ±0.6 kcal/mol)

radical: anion; electron affinity (kcal/mol)
CC(C)(C)C(C[O])C1(F)CCCc2c[nH]cc21: CC(C)(C)C(C[O-])C1(F)CCCc2c[nH]cc21; 51.0
CC(C)(C)C(CO)C1(F)CCCC2=C[N]C=C21: CC(C)(C)C(CO)C1(F)CCCc2c[n-]cc21; 59.8
[S]c1ccc(-c2ccccc2)nc1: [S-]c1ccc(-c2ccccc2)nc1; 62.3